Bonds broken and formed (computed, isolated molecules, 298.15 K, bond dissociation enthalpies in kJ/mol, ±2 kJ/mol)

C=Cc1c[nH]c(SC)n1 + hydrogen fluoride (F) → fluoromethane (CF) + C=Cc1c[nH]c(S)n1
Broken: C-S in C=Cc1c[nH]c(SC)n1 267.8, F-H in hydrogen fluoride (F) 570.3
Formed: C-F in fluoromethane (CF) 461.5, S-H in C=Cc1c[nH]c(S)n1 316.0
ΔH = 838.1 - 777.5 = 60.6 kJ/mol